Molecules relaxed and distorted, computed positions (Å). Atoms in the order of the SMILES, hydrogens last

## CC(C)/C(O)=C/C(=O)CN(C)C

Relaxed:
29
positions
C 0.909 -1.868 2.900
C 0.780 -0.390 2.529
C 1.646 0.479 3.441
C 1.161 -0.182 1.096
O 2.421 -0.484 0.822
C 0.298 0.275 0.143
C 0.740 0.445 -1.214
O 1.902 0.200 -1.573
C -0.229 0.988 -2.244
N -1.607 0.602 -2.013
C -1.782 -0.821 -2.257
C -2.495 1.370 -2.869
H 0.280 -2.489 2.264
H 0.608 -2.018 3.936
H 1.941 -2.196 2.788
H -0.263 -0.087 2.628
H 2.693 0.198 3.349
H 1.551 1.534 3.187
H 1.342 0.346 4.478
H 2.540 -0.296 -0.148
H -0.724 0.503 0.397
H -0.159 2.077 -2.191
H 0.141 0.683 -3.235
H -1.142 -1.395 -1.588
H -2.816 -1.098 -2.064
H -1.534 -1.095 -3.295
H -2.285 1.211 -3.938
H -3.526 1.077 -2.677
H -2.389 2.430 -2.651

2.374 eV higher:
29
positions
C 0.865 -1.800 2.890
C 0.746 -0.405 2.568
C 1.636 0.465 3.415
C 1.200 -0.149 1.061
O 2.477 -0.526 0.793
C 0.308 0.256 0.130
C 0.678 0.385 -1.233
O 1.846 0.249 -1.597
C -0.278 0.945 -2.221
N -1.554 0.695 -2.047
C -1.823 -0.785 -2.287
C -2.445 1.332 -2.879
H 0.252 -2.475 2.255
H 0.551 -1.982 3.935
H 1.952 -2.250 2.731
H -0.144 -0.168 2.619
H 2.649 0.216 3.365
H 1.533 1.536 3.164
H 1.335 0.412 4.435
H 2.559 -0.327 -0.142
H -0.728 0.470 0.363
H -0.201 2.148 -2.164
H 0.226 0.639 -3.165
H -1.164 -1.402 -1.612
H -2.796 -1.070 -2.096
H -1.578 -1.048 -3.360
H -2.269 1.199 -3.974
H -3.541 1.051 -2.619
H -2.384 2.440 -2.642

## NC(=O)/C(=C\c1ccc(C(F)(F)F)cc1)C1CC1

Relaxed:
30
positions
N 0.718 -0.760 -2.267
C 1.302 -1.428 -1.240
O 1.505 -2.627 -1.258
C 1.767 -0.571 -0.095
C 0.932 0.126 0.689
C -0.537 0.175 0.596
C -1.197 1.376 0.877
C -2.578 1.467 0.798
C -3.321 0.344 0.451
C -4.817 0.441 0.413
F -5.368 -0.543 -0.303
F -5.350 0.378 1.641
F -5.224 1.599 -0.122
C -2.686 -0.865 0.196
C -1.302 -0.949 0.270
C 3.240 -0.609 0.085
C 4.101 0.392 -0.647
C 3.978 0.443 0.851
H 0.439 0.197 -2.155
H 0.320 -1.300 -3.014
H 1.367 0.716 1.488
H -0.617 2.248 1.150
H -3.076 2.404 1.001
H -3.269 -1.739 -0.054
H -0.815 -1.898 0.092
H 3.636 -1.614 0.127
H 5.027 0.044 -1.078
H 3.588 1.160 -1.208
H 4.823 0.126 1.442
H 3.415 1.264 1.272

2.050 eV higher:
30
positions
N 0.718 -0.760 -2.267
C 1.302 -1.428 -1.240
O 1.505 -2.627 -1.258
C 1.767 -0.571 -0.095
C 0.932 0.126 0.689
C -0.537 0.175 0.596
C -1.197 1.376 0.877
C -2.578 1.467 0.798
C -3.448 0.586 0.502
C -4.817 0.441 0.413
F -5.368 -0.543 -0.303
F -5.350 0.378 1.641
F -5.224 1.599 -0.122
C -2.686 -0.865 0.196
C -1.302 -0.949 0.270
C 3.240 -0.609 0.085
C 4.101 0.392 -0.647
C 3.978 0.443 0.851
H 0.439 0.197 -2.155
H 0.320 -1.300 -3.014
H 1.367 0.716 1.488
H -0.617 2.248 1.150
H -3.076 2.404 1.001
H -3.269 -1.739 -0.054
H -0.815 -1.898 0.092
H 3.636 -1.614 0.127
H 5.027 0.044 -1.078
H 3.588 1.160 -1.208
H 4.823 0.126 1.442
H 3.415 1.264 1.272